## Calculated conformers (gas phase, atoms numbered as in the SMILES, hydrogens last, ±0.4 kJ/mol)

### N#CCCC(=O)OCC1CC1

conformer: shape | energy above the lowest (kJ/mol)
- 1: C2-C3-C4-C5 178°; C3-C4-C5-O6 -4°; C4-C5-O7-C8 178°; C5-O7-C8-C9 -78°; O7-C8-C9-C10 -76° | 0.0
- 2: C2-C3-C4-C5 180°; C3-C4-C5-O6 0°; C4-C5-O7-C8 179°; C5-O7-C8-C9 180°; O7-C8-C9-C10 -82° | 0.8
- 3: C2-C3-C4-C5 -67°; C3-C4-C5-O6 -26°; C4-C5-O7-C8 -177°; C5-O7-C8-C9 93°; O7-C8-C9-C10 -154° | 1.4
- 4: C2-C3-C4-C5 -67°; C3-C4-C5-O6 -21°; C4-C5-O7-C8 -179°; C5-O7-C8-C9 78°; O7-C8-C9-C10 145° | 1.8
- 5: C2-C3-C4-C5 -69°; C3-C4-C5-O6 -23°; C4-C5-O7-C8 178°; C5-O7-C8-C9 -78°; O7-C8-C9-C10 -76° | 2.5

### C#C[C@H](C=C)N/C=C/C

- 1: C2-C3-C4-C5 -3°; C2-C3-N6-C7 -64°; C3-N6-C7-C8 -12° | 0.0
- 2: C2-C3-C4-C5 0°; C2-C3-N6-C7 -65°; C3-N6-C7-C8 140° | 1.8
- 3: C2-C3-C4-C5 1°; C2-C3-N6-C7 60°; C3-N6-C7-C8 -140° | 4.0
- 4: C2-C3-C4-C5 -136°; C2-C3-N6-C7 -67°; C3-N6-C7-C8 139° | 5.2
- 5: C2-C3-C4-C5 13°; C2-C3-N6-C7 57°; C3-N6-C7-C8 13° | 7.7

### Cc1ncn(CN)n1

- 1: C4-N5-C6-N7 -107°; N5-C6-N7-H15 -60° | 0.0
- 2: C4-N5-C6-N7 -96°; N5-C6-N7-H15 174° | 10.2
- 3: C4-N5-C6-N7 -99°; N5-C6-N7-H15 175° | 12.7

### N[C@]1(OC(=O)c2ccc3nccnc3c2)CC[C@H]2CO[C@H]3S[C@@]231

- 1: H24-N1-C2-O3 64°; N1-C2-O3-C4 64°; C2-O3-C4-O5 -7°; O3-C4-C6-C7 175°; hydrogen bond N1-H···O5 2.22 Å | 0.0
- 2: H24-N1-C2-O3 -55°; N1-C2-O3-C4 -65°; C2-O3-C4-O5 2°; O3-C4-C6-C7 -177° | 10.6
- 3: H24-N1-C2-O3 -55°; N1-C2-O3-C4 -64°; C2-O3-C4-O5 1°; O3-C4-C6-C7 4°; hydrogen bond N1-H···O5 2.30 Å | 11.0
- 4: H24-N1-C2-O3 156°; N1-C2-O3-C4 65°; C2-O3-C4-O5 -6°; O3-C4-C6-C7 175° | 12.5
- 5: H24-N1-C2-O3 -80°; N1-C2-O3-C4 65°; C2-O3-C4-O5 -4°; O3-C4-C6-C7 -3° | 13.8

### N[C@]1(OC(=O)c2ccc3nccnc3c2)CC[C@H]2CO[C@@H]3S[C@]231

- 1: H24-N1-C2-O3 63°; N1-C2-O3-C4 -61°; C2-O3-C4-O5 -4°; O3-C4-C6-C7 177° | 0.0
- 2: H24-N1-C2-O3 -62°; N1-C2-O3-C4 -58°; C2-O3-C4-O5 -1°; O3-C4-C6-C7 -173°; hydrogen bond N1-H···O5 2.24 Å | 0.2
- 3: H24-N1-C2-O3 -60°; N1-C2-O3-C4 -62°; C2-O3-C4-O5 -2°; O3-C4-C6-C7 -8° | 1.0
- 4: H24-N1-C2-O3 -60°; N1-C2-O3-C4 -171°; C2-O3-C4-O5 -2°; O3-C4-C6-C7 -178° | 8.1
- 5: H24-N1-C2-O3 58°; N1-C2-O3-C4 52°; C2-O3-C4-O5 3°; O3-C4-C6-C7 177°; hydrogen bond N1-H···O5 2.26 Å | 10.7

### Cc1ccc(C(CN)CN)cc1

- 1: C4-C5-C6-C7 -66°; C5-C6-C7-N8 -63°; C6-C7-N8-H21 63°; C5-C6-C9-N10 57°; C6-C9-N10-H25 59° | 0.0
- 2: C4-C5-C6-C7 -63°; C5-C6-C7-N8 -174°; C6-C7-N8-H21 -177°; C5-C6-C9-N10 62°; C6-C9-N10-H25 -65° | 3.0
- 3: C4-C5-C6-C7 -84°; C5-C6-C7-N8 62°; C6-C7-N8-H21 173°; C5-C6-C9-N10 62°; C6-C9-N10-H25 -63° | 3.9
- 4: C4-C5-C6-C7 -61°; C5-C6-C7-N8 -160°; C6-C7-N8-H21 -67°; C5-C6-C9-N10 175°; C6-C9-N10-H25 -62°; hydrogen bond N8-H···N10 2.25 Å | 4.5
- 5: C4-C5-C6-C7 -119°; C5-C6-C7-N8 61°; C6-C7-N8-H21 64°; C5-C6-C9-N10 -57°; C6-C9-N10-H25 -61° | 7.9